**Bond lengths and angles (computed, isolated molecules, atoms numbered as in the SMILES, hydrogens last)**

CO[C@H]1CC[C@@H](OC(C)=O)C1

bond: length (Å)
- C1-O2: 1.408
- O2-C3: 1.420
- C3-C4: 1.525
- C4-C5: 1.525
- C5-C6: 1.519
- C6-O7: 1.438
- O7-C8: 1.344
- C8-C9: 1.500
- C8=O10: 1.205
- C6-C11: 1.537
- C11-C3: 1.543
- C1-H12: 1.094
- C1-H13: 1.095
- C1-H14: 1.086
- C3-H15: 1.095
- C4-H16: 1.092
- C4-H17: 1.087
- C5-H18: 1.088
- C5-H19: 1.090
- C6-H20: 1.090
- C9-H21: 1.088
- C9-H22: 1.084
- C9-H23: 1.088
- C11-H24: 1.087
- C11-H25: 1.090

angle: value (degrees)
- C1-O2-C3: 112.5
- O2-C3-C4: 106.8
- O2-C3-C11: 112.0
- C4-C3-C11: 104.6
- C3-C4-C5: 103.3
- C4-C5-C6: 101.9
- C5-C6-O7: 109.2
- C5-C6-C11: 105.5
- O7-C6-C11: 113.3
- C6-O7-C8: 115.2
- O7-C8-C9: 111.1
- O7-C8-O10: 123.6
- C9-C8-O10: 125.3
- C6-C11-C3: 105.7

CO[C@H]1CC[C@H](OC)C1

bond: length (Å)
- C1-O2: 1.408
- O2-C3: 1.423
- C3-C4: 1.529
- C4-C5: 1.526
- C5-C6: 1.530
- C6-O7: 1.423
- O7-C8: 1.408
- C6-C9: 1.534
- C9-C3: 1.532
- C1-H10: 1.094
- C1-H11: 1.093
- C1-H12: 1.086
- C3-H13: 1.095
- C4-H14: 1.088
- C4-H15: 1.091
- C5-H16: 1.088
- C5-H17: 1.091
- C6-H18: 1.094
- C8-H19: 1.086
- C8-H20: 1.093
- C8-H21: 1.095
- C9-H22: 1.088
- C9-H23: 1.088

angle: value (degrees)
- C1-O2-C3: 112.8
- O2-C3-C4: 111.6
- O2-C3-C9: 107.2
- C4-C3-C9: 104.2
- C3-C4-C5: 102.6
- C4-C5-C6: 102.9
- C5-C6-O7: 111.7
- C5-C6-C9: 104.6
- O7-C6-C9: 107.1
- C6-O7-C8: 112.9
- C6-C9-C3: 107.0

CO[C@H]1CC[C@@H](P(C)C)C1

bond: length (Å)
- C1-O2: 1.407
- O2-C3: 1.421
- C3-C4: 1.519
- C4-C5: 1.527
- C5-C6: 1.544
- C6-P7: 1.848
- P7-C8: 1.837
- P7-C9: 1.838
- C6-C10: 1.551
- C10-C3: 1.534
- C1-H11: 1.086
- C1-H12: 1.095
- C1-H13: 1.094
- C3-H14: 1.095
- C4-H15: 1.088
- C4-H16: 1.092
- C5-H17: 1.091
- C5-H18: 1.088
- C6-H19: 1.093
- C8-H20: 1.089
- C8-H21: 1.090
- C8-H22: 1.090
- C9-H23: 1.090
- C9-H24: 1.091
- C9-H25: 1.090
- C10-H26: 1.091
- C10-H27: 1.089

angle: value (degrees)
- C1-O2-C3: 112.9
- O2-C3-C4: 106.8
- O2-C3-C10: 111.8
- C4-C3-C10: 103.7
- C3-C4-C5: 102.9
- C4-C5-C6: 104.0
- C5-C6-P7: 111.3
- C5-C6-C10: 105.5
- P7-C6-C10: 118.6
- C6-P7-C8: 101.8
- C6-P7-C9: 100.2
- C8-P7-C9: 99.2
- C6-C10-C3: 105.8

CO[C@H]1CC[C@H](S(C)(=O)=O)C1

bond: length (Å)
- C1-O2: 1.410
- O2-C3: 1.418
- C3-C4: 1.525
- C4-C5: 1.529
- C5-C6: 1.549
- C6-S7: 1.778
- S7-C8: 1.768
- S7=O9: 1.438
- S7=O10: 1.435
- C6-C11: 1.540
- C11-C3: 1.521
- C1-H12: 1.094
- C1-H13: 1.092
- C1-H14: 1.086
- C3-H15: 1.095
- C4-H16: 1.091
- C4-H17: 1.088
- C5-H18: 1.087
- C5-H19: 1.088
- C6-H20: 1.088
- C8-H21: 1.086
- C8-H22: 1.087
- C8-H23: 1.086
- C11-H24: 1.091
- C11-H25: 1.087

angle: value (degrees)
- C1-O2-C3: 113.2
- O2-C3-C4: 112.4
- O2-C3-C11: 106.5
- C4-C3-C11: 102.7
- C3-C4-C5: 103.5
- C4-C5-C6: 104.5
- C5-C6-S7: 108.8
- C5-C6-C11: 106.4
- S7-C6-C11: 112.3
- C6-S7-C8: 103.9
- C6-S7-O9: 108.3
- C6-S7-O10: 108.3
- C8-S7-O9: 108.0
- C8-S7-O10: 107.8

CO[C@H]1CC[C@@H](S(C)(=O)=O)C1

bond: length (Å)
- C1-O2: 1.411
- O2-C3: 1.421
- C3-C4: 1.528
- C4-C5: 1.529
- C5-C6: 1.539
- C6-S7: 1.779
- S7-C8: 1.768
- S7=O9: 1.436
- S7=O10: 1.436
- C6-C11: 1.544
- C11-C3: 1.524
- C1-H12: 1.094
- C1-H13: 1.086
- C1-H14: 1.092
- C3-H15: 1.095
- C4-H16: 1.088
- C4-H17: 1.092
- C5-H18: 1.089
- C5-H19: 1.086
- C6-H20: 1.091
- C8-H21: 1.085
- C8-H22: 1.088
- C8-H23: 1.085
- C11-H24: 1.088
- C11-H25: 1.088

angle: value (degrees)
- C1-O2-C3: 113.1
- O2-C3-C4: 111.6
- O2-C3-C11: 107.1
- C4-C3-C11: 103.3
- C3-C4-C5: 103.1
- C4-C5-C6: 103.5
- C5-C6-S7: 114.0
- C5-C6-C11: 106.7
- S7-C6-C11: 114.2
- C6-S7-C8: 106.3
- C6-S7-O9: 107.3
- C6-S7-O10: 107.3
- C8-S7-O9: 107.5
- C8-S7-O10: 107.9

CO[C@H]1CC[C@H]([N+](=O)[O-])C1

bond: length (Å)
- C1-O2: 1.410
- O2-C3: 1.418
- C3-C4: 1.526
- C4-C5: 1.528
- C5-C6: 1.539
- C6-N7: 1.501
- N7=O8: 1.223
- N7-O9: 1.221
- C6-C10: 1.539
- C10-C3: 1.522
- C1-H11: 1.086
- C1-H12: 1.094
- C1-H13: 1.092
- C3-H14: 1.095
- C4-H15: 1.088
- C4-H16: 1.090
- C5-H17: 1.088
- C5-H18: 1.087
- C6-H19: 1.083
- C10-H20: 1.086
- C10-H21: 1.089

angle: value (degrees)
- C1-O2-C3: 113.3
- O2-C3-C4: 112.1
- O2-C3-C10: 106.6
- C4-C3-C10: 102.9
- C3-C4-C5: 102.8
- C4-C5-C6: 104.8
- C5-C6-N7: 110.0
- C5-C6-C10: 106.2
- N7-C6-C10: 109.7
- C6-N7-O8: 117.2
- C6-N7-O9: 117.8
- O8-N7-O9: 125.0
- C6-C10-C3: 105.0